Calculated bond strengths of C#CC(C)C[N+](=O)[O-] (isolated molecules, 298.15 K, ±0.5 kcal/mol):

bond: radicals formed | bond dissociation enthalpy (kcal/mol)
- C-N: C#CC([CH2])C + O=[N+][O-] | 62.3
- C-C: C#C[CH]C + [CH2][N+](=O)[O-] | 78.0
- C-C: C#C[CH]C[N+](=O)[O-] + [CH3] (methyl radical) | 79.9
- C-H: C#C[C](C)C[N+](=O)[O-] + [H] (hydrogen atom) | 87.9
- C-H: C#CC(C)[CH][N+](=O)[O-] + [H] (hydrogen atom) | 99.5
- C-H: C#CC([CH2])C[N+](=O)[O-] + [H] (hydrogen atom) | 103.3
- C-C: [C]#C + C[CH]C[N+](=O)[O-] | 122.5
- C-H: [C]#CC(C)C[N+](=O)[O-] + [H] (hydrogen atom) | 133.7